Conformers (calculated, isolated molecules, atoms numbered as in the SMILES, hydrogens last, machine-learned potential, ±0.4 kJ/mol):

**O=C(Nc1ccccc1)[C@H]1CCCCC[C@]2(S)SCS[C@H]12**

conformer: shape, ΔE (kJ/mol)
1: O1-C2-N3-C4 -16°; C2-N3-C4-C5 -166°; O1-C2-C10-C11 -25°; C15-C16-S17-H39 88°, 0.00
2: O1-C2-N3-C4 0°; C2-N3-C4-C5 -180°; O1-C2-C10-C11 -83°; C15-C16-S17-H39 161°, 0.79
3: O1-C2-N3-C4 -6°; C2-N3-C4-C5 7°; O1-C2-C10-C11 -59°; C15-C16-S17-H39 160°, 4.41
4: O1-C2-N3-C4 -6°; C2-N3-C4-C5 -173°; O1-C2-C10-C11 -60°; C15-C16-S17-H39 160°, 6.94
5: O1-C2-N3-C4 -2°; C2-N3-C4-C5 12°; O1-C2-C10-C11 -75°; C15-C16-S17-H39 -55°, 11.60

**O=C(Nc1ccccc1)[C@H]1CCCCC[C@@]2(S)SCS[C@H]12**

1: O1-C2-N3-C4 -8°; C2-N3-C4-C5 14°; O1-C2-C10-C11 -36°; C15-C16-S17-H39 176°, 0.00
2: O1-C2-N3-C4 3°; C2-N3-C4-C5 172°; O1-C2-C10-C11 -86°; C15-C16-S17-H39 172°, 2.33
3: O1-C2-N3-C4 1°; C2-N3-C4-C5 178°; O1-C2-C10-C11 -80°; C15-C16-S17-H39 166°, 5.03
4: O1-C2-N3-C4 -4°; C2-N3-C4-C5 10°; O1-C2-C10-C11 -55°; C15-C16-S17-H39 -79°, 8.38
5: O1-C2-N3-C4 -5°; C2-N3-C4-C5 -170°; O1-C2-C10-C11 -49°; C15-C16-S17-H39 -70°, 8.84

**O=C(Nc1ccccc1)[C@H]1CCCS1**

1: O1-C2-N3-C4 1°; C2-N3-C4-C5 178°; O1-C2-C10-C11 57°, 0.00
2: O1-C2-N3-C4 -2°; C2-N3-C4-C5 3°; O1-C2-C10-C11 79°, 3.30
3: O1-C2-N3-C4 -4°; C2-N3-C4-C5 -179°; O1-C2-C10-C11 -19°, 12.51
4: O1-C2-N3-C4 -5°; C2-N3-C4-C5 -179°; O1-C2-C10-C11 -23°, 12.56

**O=C(Nc1ccccc1)[C@H]1CCCc2cnccc2C1**

1: O1-C2-N3-C4 1°; C2-N3-C4-C5 -178°; O1-C2-C10-C11 -76°, 0.00
2: O1-C2-N3-C4 -1°; C2-N3-C4-C5 -177°; O1-C2-C10-C11 -62°, 0.14
3: O1-C2-N3-C4 0°; C2-N3-C4-C5 1°; O1-C2-C10-C11 115°, 7.26